# Acidities (calculated, isolated molecules, 298.15 K, ±0.5 kcal/mol)

## CSC1CC(=O)N(S)C1

ion formed,atom,deprotonation enthalpy (kcal/mol)
CSC1CC(=O)N([S-])C1,S,335.7
CSC1[CH-]C(=O)N(S)C1,C,357.2

## COC(C)CCC#N

ion formed,atom,deprotonation enthalpy (kcal/mol)
COC(C)C[CH-]C#N,C,372.6

## O=C(O)C1CCC1 (carboxycyclobutane)

ion formed,atom,deprotonation enthalpy (kcal/mol)
O=C([O-])C1CCC1,O,345.8
O=C(O)[C-]1CCC1,C,372.4

## CC(O)=S

ion formed,atom,deprotonation enthalpy (kcal/mol)
CC([O-])=S,O,333.2

## CC(=O)NC=CC=O

ion formed,atom,deprotonation enthalpy (kcal/mol)
CC(=O)[N-]C=CC=O,N,339.5
[CH2-]C(=O)NC=CC=O,C,355.6

## O=Cc1csc(O)n1

ion formed,atom,deprotonation enthalpy (kcal/mol)
O=Cc1csc([O-])n1,O,322.8

## CNS(=O)(=O)CS

ion formed,atom,deprotonation enthalpy (kcal/mol)
CNS(=O)(=O)C[S-],S,332.2
C[N-]S(=O)(=O)CS,N,342.5
CNS(=O)(=O)[CH-]S,C,356.2

## CC(C)(CS)[N+](=O)[O-]

ion formed,atom,deprotonation enthalpy (kcal/mol)
CC(C)(C[S-])[N+](=O)[O-],S,340.8